Distorted molecules, computed positions (Å) and forces (eV/Å, ±0.009). Atoms in the order of the SMILES, hydrogens last

# N#CCC(=O)CCC(=O)OC(F)(F)F

Energy above the relaxed shape: 1.454 eV

atom x y z Fx Fy Fz
N1 -0.149 0.819 -4.494 0.002 0.013 0.026
C2 -0.234 1.323 -3.457 0.004 -0.027 -0.044
C3 -0.309 1.919 -2.127 -0.001 0.022 0.031
C4 0.497 1.154 -1.080 -0.038 0.024 0.040
O5 1.054 1.754 -0.194 0.024 -0.024 -0.030
C6 0.527 -0.353 -1.190 0.027 0.032 -0.099
C7 0.892 -0.993 0.133 -0.600 0.307 -0.079
C8 -0.181 -0.733 1.149 -6.672 3.277 -0.449
O9 -1.433 -0.082 0.920 8.138 -4.245 1.486
O10 0.210 -1.236 2.374 -0.586 0.603 -1.258
C11 -0.656 -1.106 3.430 -0.589 0.163 0.394
F12 -0.915 0.158 3.706 0.102 -0.109 -0.049
F13 -0.061 -1.655 4.473 0.070 -0.009 -0.107
F14 -1.796 -1.739 3.212 0.169 0.012 -0.013
H15 -1.350 1.911 -1.795 0.012 -0.014 0.013
H16 0.035 2.951 -2.149 -0.002 -0.019 -0.001
H17 -0.438 -0.707 -1.551 -0.005 -0.008 0.032
H18 1.259 -0.611 -1.959 0.015 -0.009 0.005
H19 1.009 -2.072 0.036 -0.053 -0.039 0.031
H20 1.829 -0.599 0.523 -0.017 0.049 0.071

# CN(/C=C\CCl)CCO

Energy above the relaxed shape: 1.107 eV

atom x y z Fx Fy Fz
C1 1.039 -0.554 1.947 -2.404 -0.669 1.800
N2 0.492 -0.300 0.626 3.148 0.492 1.185
C3 1.355 -0.614 -0.394 -0.544 1.237 -2.083
C4 1.178 -0.308 -1.731 3.026 -2.919 2.076
C5 0.134 0.388 -2.376 1.362 -0.636 -4.852
Cl6 -1.150 -0.768 -3.176 0.618 0.687 0.442
C7 -0.868 -0.481 0.544 -4.179 0.937 -2.508
C8 -1.724 0.723 1.054 0.674 0.070 -3.679
O9 -1.280 1.897 0.307 -1.938 -0.609 0.757
H10 2.034 -0.252 2.142 1.096 0.359 -0.568
H11 0.435 0.028 2.727 0.601 -0.921 -1.065
H12 0.942 -1.654 2.185 0.110 0.967 -0.006
H13 2.344 -0.968 -0.121 -0.264 -0.207 0.233
H14 2.013 -0.784 -2.302 -0.951 0.798 0.038
H15 -0.373 1.010 -1.766 -1.901 2.017 1.634
H16 0.641 0.928 -3.282 -1.508 -0.775 1.570
H17 -1.219 -0.614 -0.546 0.844 0.066 1.608
H18 -1.228 -1.338 1.053 -0.114 -1.301 0.745
H19 -1.668 0.827 2.075 0.428 0.633 2.470
H20 -2.787 0.612 0.798 0.464 -0.228 -0.055
H21 -0.351 1.949 0.405 1.431 -0.001 0.261

# CO/C=C\C(=O)OCc1ccc([N+](=O)[O-])cc1

Energy above the relaxed shape: 0.773 eV

atom x y z Fx Fy Fz
C1 3.693 -1.272 -0.203 -0.628 2.460 -0.561
O2 2.815 -0.131 0.155 0.335 -1.019 -0.520
C3 3.456 0.930 0.602 1.954 1.083 0.824
C4 2.918 2.118 0.995 -0.215 -1.155 -0.789
C5 1.521 2.501 0.941 -1.151 -1.555 -0.021
O6 1.089 3.566 1.271 -0.163 0.610 -0.033
O7 0.663 1.455 0.545 2.428 0.807 0.355
C8 -0.667 1.798 0.499 -1.701 0.259 0.630
C9 -1.459 0.604 0.110 0.250 -2.874 -1.953
C10 -0.782 -0.642 -0.337 -0.241 3.356 1.775
C11 -1.502 -1.721 -0.666 -1.635 -2.253 -1.544
C12 -2.920 -1.632 -0.729 0.892 -0.997 0.183
N13 -3.704 -2.873 -1.142 0.352 4.451 1.014
O14 -4.898 -2.710 -1.158 -1.402 -0.610 -0.089
O15 -3.084 -3.817 -1.463 1.308 -2.950 -0.813
C16 -3.591 -0.496 -0.370 0.609 0.274 0.094
C17 -2.853 0.631 0.017 1.254 -0.760 0.335
H18 3.002 -1.984 -0.564 -0.454 -1.014 -0.108
H19 4.354 -0.965 -1.026 -0.102 -0.103 0.425
H20 4.221 -1.540 0.677 0.506 -0.580 0.588
H21 4.592 0.833 0.708 -1.618 0.044 -0.227
H22 3.552 2.906 1.326 0.500 0.181 0.162
H23 -0.848 2.601 -0.217 0.010 0.183 0.152
H24 -1.058 2.084 1.493 0.397 0.380 -0.356
H25 0.289 -0.671 -0.276 0.254 0.015 -0.095
H26 -1.041 -2.668 -1.025 -0.334 0.874 0.516
H27 -4.651 -0.485 -0.359 -0.718 0.042 -0.105
H28 -3.344 1.500 0.357 -0.689 0.851 0.159

# C=CO[C@@H](/C=C/F)[C@@H]1CO1

Energy above the relaxed shape: 8.491 eV

atom x y z Fx Fy Fz
C1 2.425 -1.606 -1.225 1.145 -1.191 0.178
C2 1.540 -1.319 -0.250 4.513 5.283 -6.617
O3 0.976 -0.096 -0.346 2.473 1.436 -2.340
C4 -0.058 0.156 0.455 -2.953 6.091 -3.994
C5 -0.228 1.804 0.631 8.429 -7.105 -7.165
C6 0.449 2.453 -0.293 -2.466 4.699 3.955
F7 0.139 3.896 0.074 1.100 -1.693 -1.937
C8 -1.297 -0.245 -0.233 -0.631 -5.453 18.365
C9 -2.623 -0.836 0.672 20.382 -0.214 5.652
O10 -1.448 -1.861 0.267 -3.242 3.510 -0.998
H11 2.925 -1.033 -2.036 -0.978 0.340 1.196
H12 2.827 -2.607 -1.222 -0.125 -0.317 0.166
H13 0.965 -1.911 0.180 -4.115 -5.907 4.503
H14 0.294 -0.088 1.319 -0.012 -2.534 6.051
H15 -0.990 1.982 1.105 -7.419 2.950 5.180
H16 1.244 2.355 -0.964 0.742 -0.344 -0.723
H17 -1.515 -0.265 -1.071 -2.609 0.376 -14.309
H18 -3.445 -0.742 0.395 -12.980 0.414 -5.099
H19 -2.340 -0.621 1.781 -1.256 -0.341 -2.065